## Dumbbell cut from different solids and heated, 1.5 ps at each temperature, calculated

| cut from | atoms | 300 K | 700 K | 1100 K | 1600 K | 2200 K |
| --- | --- | --- | --- | --- | --- | --- |
| gallium nitride | Ga11N11 | bends but holds | bends but holds | bends but holds | loses a piece | loses its order and sheds a piece |
| silver | Ag38 | loses its shape without heat | loses its shape without heat | loses its shape without heat | loses its shape without heat | loses its shape without heat |
| table salt | Na16Cl16 | loses its shape without heat | loses its shape without heat | loses its shape without heat | loses its shape without heat | loses its shape without heat |
| germanium | Ge36H46 | holds its shape | holds its shape | holds its shape | holds its shape | holds its shape |
| diamond | C40H46 | holds its shape | holds its shape | holds its shape | bends but holds | holds its shape |
| zinc sulfide | Zn12S12 | loses its shape without heat | loses its shape without heat | loses its shape without heat | loses its shape without heat | loses its shape without heat |
| copper chloride | Cu10Cl10 | loses its shape without heat | loses its shape without heat | loses its shape without heat | loses its shape without heat | loses its shape without heat |
| silicon carbide | C18H46Si18 | holds its shape | holds its shape | bends but holds | holds its shape | holds its shape |
| magnesium oxide | Mg14O14 | loses its shape without heat | loses its shape without heat | loses its shape without heat | loses its shape without heat | loses its shape without heat |
| zinc oxide | Zn10O10 | loses its shape without heat | loses its shape without heat | loses its shape without heat | loses its shape without heat | loses its shape without heat |
| silicon | H20Si16 | holds its shape | holds its shape | holds its shape | holds its shape | holds its shape |
| calcium oxide | Ca17O17 | bends but holds | bends but holds | bends but holds | rearranges | rearranges |
| lithium fluoride | Li16F16 | bends but holds | bends but holds | bends but holds | rearranges | loses its order |
| potassium bromide | K14Br14 | loses its shape without heat | loses its shape without heat | loses its shape without heat | loses its shape without heat | loses its shape without heat |
| copper | Cu34 | loses its shape without heat | loses its shape without heat | loses its shape without heat | loses its shape without heat | loses its shape without heat |
| gold | Au38 | loses its shape without heat | loses its shape without heat | loses its shape without heat | loses its shape without heat | loses its shape without heat |